# Reaction enthalpies from bond strengths (calculated, gas phase, 298.15 K, bond dissociation enthalpies in kJ/mol, ±2 kJ/mol)

CSC1CC(Br)CCC1=O + Cl → CSC1CC(Cl)CCC1=O + Br: ΔH 1 kJ/mol
  broken: C-Br in CSC1CC(Br)CCC1=O 292, Cl-H in Cl 431
  formed: C-Cl in CSC1CC(Cl)CCC1=O 357, Br-H in Br 365

CC(=O)COCCl + N → CN + O=CCOCCl: ΔH 80 kJ/mol
  broken: C-C in CC(=O)COCCl 355, N-H in N 449
  formed: C-N in CN 352, C-H in O=CCOCCl 372